Enthalpies of homolysis, calculated (gas phase, 298.15 K, machine-learned potential, ±2 kJ/mol)

O=[N+]([O-])COS(=O)(=O)c1ccccc1:

| bond | radicals formed | enthalpy of homolysis (kJ/mol) |
| --- | --- | --- |
| C-H | O=[N+]([O-])COS(=O)(=O)c1[c]cccc1 + [H] | 481.2 |
| C-H | O=[N+]([O-])COS(=O)(=O)c1c[c]ccc1 + [H] | 475.2 |
| C-H | O=[N+]([O-])COS(=O)(=O)c1cc[c]cc1 + [H] | 473.6 |
| C-H | O=[N+]([O-])[CH]OS(=O)(=O)c1ccccc1 + [H] | 412.9 |
| C-S | O=[N+]([O-])CO[S](=O)=O + [c]1ccccc1 | 372.6 |
| C-O | [CH2][N+](=O)[O-] + [O]S(=O)(=O)c1ccccc1 | 354.9 |
| O-S | [O]C[N+](=O)[O-] + O=[S](=O)c1ccccc1 | 323.3 |
| C-N | O=[N+][O-] + [CH2]OS(=O)(=O)c1ccccc1 | 242.6 |

CCOC1CC(CN)C1NC(=O)c1ccc2ccccc2c1:

| bond | radicals formed | enthalpy of homolysis (kJ/mol) |
| --- | --- | --- |
| C-H | CCOC1CC(CN)C1NC(=O)c1ccc2[c]cccc2c1 + [H] | 473.2 |
| C-H | CCOC1CC(CN)C1NC(=O)c1c[c]c2ccccc2c1 + [H] | 472.6 |
| C-H | CCOC1CC(CN)C1NC(=O)c1ccc2ccc[c]c2c1 + [H] | 472.4 |
| C-H | CCOC1CC(CN)C1NC(=O)c1ccc2cc[c]cc2c1 + [H] | 471.8 |
| C-H | CCOC1CC(CN)C1NC(=O)c1ccc2c[c]ccc2c1 + [H] | 471.7 |
| C-H | CCOC1CC(CN)C1NC(=O)c1[c]c2ccccc2cc1 + [H] | 467.9 |
| C-H | CCOC1CC(CN)C1NC(=O)c1[c]cc2ccccc2c1 + [H] | 465.1 |
| N-H | CCOC1CC(CN)C1[N]C(=O)c1ccc2ccccc2c1 + [H] | 441.9 |
| C-H | [CH2]COC1CC(CN)C1NC(=O)c1ccc2ccccc2c1 + [H] | 428.7 |
| C-C | CCOC1CC(CN)C1N[C]=O + [c]1ccc2ccccc2c1 | 428.6 |
| C-H | CCOC1[CH]C(CN)C1NC(=O)c1ccc2ccccc2c1 + [H] | 425.2 |
| C-N | CCOC1[CH]C(CN)C1 + [NH]C(=O)c1ccc2ccccc2c1 | 423.7 |
| N-H | CCOC1CC(C[NH])C1NC(=O)c1ccc2ccccc2c1 + [H] | 422.9 |
| C-H | CCOC1C[C](CN)C1NC(=O)c1ccc2ccccc2c1 + [H] | 420.1 |
| C-N | CCOC1CC(CN)C1[NH] + O=[C]c1ccc2ccccc2c1 | 409.5 |
| C-H | C[CH]OC1CC(CN)C1NC(=O)c1ccc2ccccc2c1 + [H] | 401.8 |
| C-H | CCO[C]1CC(CN)C1NC(=O)c1ccc2ccccc2c1 + [H] | 401.1 |
| C-H | CCOC1CC(CN)[C]1NC(=O)c1ccc2ccccc2c1 + [H] | 396.9 |
| C-H | CCOC1CC([CH]N)C1NC(=O)c1ccc2ccccc2c1 + [H] | 379.6 |
| C-O | CC[O] + NCC1C[CH]C1NC(=O)c1ccc2ccccc2c1 | 378.1 |
| C-C | [CH3] + [CH2]OC1CC(CN)C1NC(=O)c1ccc2ccccc2c1 | 369.4 |
| C-N | [CH2]C1CC(OCC)C1NC(=O)c1ccc2ccccc2c1 + [NH2] | 367.7 |
| C-C | CCOC1C[CH]C1NC(=O)c1ccc2ccccc2c1 + [CH2]N | 359.7 |
| C-O | [CH2]C + NCC1CC([O])C1NC(=O)c1ccc2ccccc2c1 | 355.4 |

CCc1c[nH]c(F)n1:

| bond | radicals formed | enthalpy of homolysis (kJ/mol) |
| --- | --- | --- |
| C-F | CCc1c[nH][c]n1 + [F] | 541.0 |
| C-H | CCc1[c][nH]c(F)n1 + [H] | 505.4 |
| C-C | [CH2]C + Fc1n[c]c[nH]1 | 458.9 |
| C-H | [CH2]Cc1c[nH]c(F)n1 + [H] | 428.1 |
| C-H | C[CH]c1c[nH]c(F)n1 + [H] | 367.6 |
| N-H | CCC1=C[N]C(F)=N1 + [H] | 367.3 |
| C-C | [CH3] + [CH2]c1c[nH]c(F)n1 | 327.7 |

NC(=O)C1CCC(=O)C(Br)C1:

| bond | radicals formed | enthalpy of homolysis (kJ/mol) |
| --- | --- | --- |
| N-H | [NH]C(=O)C1CCC(=O)C(Br)C1 + [H] | 470.9 |
| C-H | NC(=O)C1[CH]CC(=O)C(Br)C1 + [H] | 416.5 |
| C-N | [NH2] + O=[C]C1CCC(=O)C(Br)C1 | 416.2 |
| C-H | NC(=O)C1[CH]C(Br)C(=O)CC1 + [H] | 401.5 |
| C-H | NC(=O)[C]1CCC(=O)C(Br)C1 + [H] | 390.6 |
| C-H | NC(=O)C1C[CH]C(=O)C(Br)C1 + [H] | 382.0 |
| C-H | NC(=O)C1CCC(=O)[C](Br)C1 + [H] | 375.1 |
| C-C | N[C]=O + O=C1CC[CH]CC1Br | 363.0 |
| C-Br | NC(=O)C1C[CH]C(=O)CC1 + [Br] | 267.2 |

O=C(O)c1cc2ccc(F)cc2o1:

| bond | radicals formed | enthalpy of homolysis (kJ/mol) |
| --- | --- | --- |
| C-F | O=C(O)c1cc2cc[c]cc2o1 + [F] | 527.6 |
| C-H | O=C(O)c1[c]c2ccc(F)cc2o1 + [H] | 506.8 |
| C-H | O=C(O)c1cc2ccc(F)[c]c2o1 + [H] | 494.4 |
| C-H | O=C(O)c1cc2c[c]c(F)cc2o1 + [H] | 484.7 |
| C-H | O=C(O)c1cc2[c]cc(F)cc2o1 + [H] | 477.6 |
| C-C | O=[C]O + Fc1ccc2c[c]oc2c1 | 468.6 |
| O-H | [O]C(=O)c1cc2ccc(F)cc2o1 + [H] | 463.5 |
| C-O | O=[C]c1cc2ccc(F)cc2o1 + [OH] | 455.0 |

CC(=O)NC1CC(O)CCC1=O:

| bond | radicals formed | enthalpy of homolysis (kJ/mol) |
| --- | --- | --- |
| N-H | CC(=O)[N]C1CC(O)CCC1=O + [H] | 459.2 |
| O-H | CC(=O)NC1CC([O])CCC1=O + [H] | 450.3 |
| C-H | CC(=O)NC1CC(O)[CH]CC1=O + [H] | 421.9 |
| C-H | CC(=O)NC1[CH]C(O)CCC1=O + [H] | 421.5 |
| C-N | C[C]=O + [NH]C1CC(O)CCC1=O | 412.9 |
| C-H | [CH2]C(=O)NC1CC(O)CCC1=O + [H] | 411.6 |
| C-O | CC(=O)NC1C[CH]CCC1=O + [OH] | 403.9 |
| C-H | CC(=O)NC1C[C](O)CCC1=O + [H] | 397.7 |
| C-H | CC(=O)NC1CC(O)C[CH]C1=O + [H] | 389.3 |
| C-N | CC([NH])=O + O=C1[CH]CC(O)CC1 | 383.4 |
| C-C | [CH3] + O=[C]NC1CC(O)CCC1=O | 373.5 |
| C-H | CC(=O)N[C]1CC(O)CCC1=O + [H] | 343.6 |

CN(C)c1cccc(C(=O)NC[N+](=O)[O-])c1:

| bond | radicals formed | enthalpy of homolysis (kJ/mol) |
| --- | --- | --- |
| C-H | CN(C)c1c[c]cc(C(=O)NC[N+](=O)[O-])c1 + [H] | 471.0 |
| C-H | CN(C)c1cc[c]c(C(=O)NC[N+](=O)[O-])c1 + [H] | 469.6 |
| C-H | CN(C)c1[c]ccc(C(=O)NC[N+](=O)[O-])c1 + [H] | 466.8 |
| C-H | CN(C)c1[c]c(C(=O)NC[N+](=O)[O-])ccc1 + [H] | 463.0 |
| N-H | CN(C)c1cccc(C(=O)[N]C[N+](=O)[O-])c1 + [H] | 459.5 |
| C-C | CN(C)c1c[c]ccc1 + O=[C]NC[N+](=O)[O-] | 438.5 |
| C-N | C[N]C + O=C(NC[N+](=O)[O-])c1c[c]ccc1 | 402.3 |
| C-N | CN(C)c1cccc([C]=O)c1 + [NH]C[N+](=O)[O-] | 401.9 |
| C-N | CN(C)c1cccc(C([NH])=O)c1 + [CH2][N+](=O)[O-] | 401.2 |
| C-H | [CH2]N(C)c1cccc(C(=O)NC[N+](=O)[O-])c1 + [H] | 377.8 |
| C-H | CN(C)c1cccc(C(=O)N[CH][N+](=O)[O-])c1 + [H] | 364.0 |
| C-N | [CH3] + C[N]c1cccc(C(=O)NC[N+](=O)[O-])c1 | 297.4 |
| C-N | [CH2]NC(=O)c1cccc(N(C)C)c1 + O=[N+][O-] | 231.7 |